Calculated positions (bohr) and forces (hartree/bohr, ±0.00018), a distorted molecule. Atoms in the order of the SMILES, hydrogens last

CO[C@@H](O)[C@H](C)O

Energy above the relaxed shape: 0.0054 hartree

atom x y z Fx Fy Fz
C1 4.272 0.295 -1.235 -0.0005 -0.0044 0.0237
O2 1.619 0.690 -0.944 0.0088 0.0099 -0.0238
C3 0.540 -0.586 1.039 0.0115 -0.0135 0.0193
O4 1.572 0.277 3.331 -0.0041 -0.0052 0.0023
C5 -2.302 -0.123 0.930 0.0128 -0.0073 0.0025
C6 -3.439 -1.157 -1.458 0.0213 0.0335 -0.0164
O7 -2.707 2.496 1.261 -0.0111 -0.0033 0.0123
H8 4.647 -1.723 -1.523 0.0003 0.0029 0.0003
H9 4.888 1.345 -2.858 -0.0002 0.0045 -0.0062
H10 5.318 0.946 0.480 -0.0088 -0.0051 -0.0137
H11 1.061 -2.609 0.993 -0.0063 0.0044 -0.0031
H12 0.716 1.838 3.649 -0.0017 0.0072 0.0038
H13 -3.138 -1.038 2.574 0.0002 0.0011 0.0005
H14 -5.402 -0.849 -1.403 -0.0261 0.0042 -0.0033
H15 -3.092 -3.098 -1.692 0.0060 -0.0276 0.0000
H16 -2.593 -0.172 -3.130 -0.0091 -0.0072 0.0139
H17 -1.924 3.342 -0.109 0.0070 0.0060 -0.0123